Bonds broken and formed (calculated, gas phase, 298.15 K, bond dissociation enthalpies in kcal/mol, from a machine-learned potential, ±0.7 kcal/mol):

CC(=O)OCOC(=O)CCc1ccccc1 + BrBr -> CC(=O)OCOC(=O)CBr + BrCc1ccccc1
Broken: C-C in CC(=O)OCOC(=O)CCc1ccccc1 75.6, Br-Br in BrBr 46.0
Formed: C-Br in CC(=O)OCOC(=O)CBr 62.8, C-Br in BrCc1ccccc1 58.5
ΔH = 121.6 - 121.3 = 0.3 kcal/mol